Tautomers, calculated (gas phase, 298.15 K, from a machine-learned potential, ±0.5 kcal/mol)

tautomer A: tautomer B | ΔH (A to B) (kcal/mol) | ΔG (A to B) (kcal/mol)
N#CC1CCN(C(N)=O)C1: N#CC1CCN(C(=N)O)C1 | 15.2 | 14.9